## Calculated enthalpies of homolysis (gas phase, 298.15 K, some bonds left out, from a machine-learned potential, ±2 kJ/mol)

### CC(=O)Oc1nccc([SiH3])n1

| bond | radicals formed | enthalpy of homolysis (kJ/mol) |
| --- | --- | --- |
| C-H | CC(=O)Oc1nc[c]c([SiH3])n1 + [H] | 479.8 |
| C-H | CC(=O)Oc1n[c]cc([SiH3])n1 + [H] | 447.3 |
| C-O | CC([O])=O + [SiH3]c1ccn[c]n1 | 421.8 |
| C-H | [CH2]C(=O)Oc1nccc([SiH3])n1 + [H] | 413.3 |
| C-C | [CH3] + O=[C]Oc1nccc([SiH3])n1 | 389.7 |
| C-Si | CC(=O)Oc1n[c]ccn1 + [SiH3] | 382.6 |
| Si-H | CC(=O)Oc1nccc([SiH2])n1 + [H] | 378.6 |
| C-O | C[C]=O + [O]c1nccc([SiH3])n1 | 365.0 |

### C=Cc1coc(CO)n1

| bond | radicals formed | enthalpy of homolysis (kJ/mol) |
| --- | --- | --- |
| C-C | [CH]=C + OCc1n[c]co1 | 522.5 |
| C-H | C=Cc1[c]oc(CO)n1 + [H] | 508.9 |
| C-H | [CH]=Cc1coc(CO)n1 + [H] | 472.5 |
| C-H | C=[C]c1coc(CO)n1 + [H] | 461.9 |
| C-C | C=Cc1co[c]n1 + [CH2]O | 453.5 |
| O-H | C=Cc1coc(C[O])n1 + [H] | 451.3 |
| C-H | C=Cc1coc([CH]O)n1 + [H] | 341.8 |
| C-O | [CH2]c1nc(C=C)co1 + [OH] | 339.9 |

### O=NC(C[SiH3])c1ccncc1

| bond | radicals formed | enthalpy of homolysis (kJ/mol) |
| --- | --- | --- |
| C-H | O=NC(C[SiH3])c1[c]cncc1 + [H] | 474.6 |
| C-H | O=NC(C[SiH3])c1c[c]ncc1 + [H] | 449.4 |
| Si-H | O=NC(C[SiH2])c1ccncc1 + [H] | 387.3 |
| C-Si | [CH2]C(N=O)c1ccncc1 + [SiH3] | 365.6 |
| C-C | O=N[CH]C[SiH3] + [c]1ccncc1 | 294.1 |
| C-H | O=N[C](C[SiH3])c1ccncc1 + [H] | 269.6 |
| C-C | O=N[CH]c1ccncc1 + [CH2][SiH3] | 228.7 |
| C-N | [N]=O + [SiH3]C[CH]c1ccncc1 | 108.8 |